Geometry, computed (isolated molecules, Å, at the energy minimum):

41
C12H24N2O3
C -2.5892 -0.2249 -2.2404
H 0.3944 -0.0720 2.4586
H -3.3515 -0.8812 -2.6672
H 2.6823 2.3270 4.0413
H -2.7929 -0.2413 1.0311
H 0.5576 -4.1728 -0.5893
C -1.8174 0.4302 -3.3771
H -3.1193 0.5469 -1.6792
H 2.8387 0.4741 2.6316
H 0.9049 3.7864 3.8478
H -0.5414 1.9944 -3.6708
H -2.5311 0.8468 -4.0890
H -1.2564 -1.8498 -1.9573
N -0.9796 1.5253 -2.8895
H 1.1230 1.5019 4.1983
C 2.1007 1.2136 2.3073
C -1.7260 -1.0922 -1.3311
H 2.1151 -1.2452 1.1195
H 2.1532 -3.9298 -1.3292
H -0.5065 2.0995 1.6613
C -0.0635 1.3905 0.9677
H -0.1831 -1.9503 0.6906
O 1.1720 -1.7735 -2.2301
C -1.1731 0.5989 0.3100
C 1.4301 -3.5181 -0.6321
C 0.3007 -1.2884 -0.0456
C 1.4384 -0.5289 0.6474
H 1.8482 -3.4739 0.3727
C 0.9781 -2.1586 -1.0996
N -0.6551 -0.3688 -0.6399
H -1.8118 1.2798 -0.2498
C 1.7615 2.0676 3.5116
H -0.2401 1.1283 -2.3215
H 0.4560 1.9633 0.1956
H 2.5909 1.8441 1.5602
H 2.0045 0.0037 -0.1231
H -2.3621 -1.6308 -0.6110
O 1.1007 3.2513 3.0775
C 0.9264 0.4737 1.6725
O -1.9302 -0.0002 1.3728
H -1.2471 -0.3466 -3.9026
SMILES: CC(=O)[C@H]1C[C@@H](CCO)C[C@H](O)N1CCCN

41
C12H24N2O3
H 2.3519 0.7214 1.7353
H 3.2583 2.5697 0.3588
C -0.5549 -2.4141 0.1810
O 0.6723 -1.1536 2.3758
H -1.9471 -3.7078 1.1142
N -0.0520 -1.0297 0.1231
H 2.1983 4.4500 -0.7468
N -2.0916 -0.4553 2.0970
H -1.9773 0.7954 -2.3841
C 0.3990 -0.7370 -1.2417
C 1.6434 3.5115 -0.6703
C 1.0540 -0.8164 1.0728
H -3.2778 -2.1420 2.3313
H -0.2030 -0.7605 2.5444
C 2.0424 0.9643 -0.3946
H 0.7426 1.2866 1.2985
H -2.8394 0.0803 2.5156
H 2.8520 0.2654 -0.6359
H 1.1966 -1.4292 -1.5525
H 1.2193 0.8688 -2.4021
C -2.6010 -1.7345 1.5807
H 3.2853 2.4124 -1.3892
H 0.0794 1.3818 -1.1475
H 0.2352 4.3387 0.3940
C -2.0380 -0.2206 -1.9909
H -0.9192 -2.8698 2.2650
C 0.9052 0.7005 -1.3687
H 1.8793 -1.5038 0.8233
H -1.1135 -2.5883 -0.7412
O 0.7677 3.5440 0.4522
C 1.5505 0.6163 1.0027
C 2.6315 2.3742 -0.5138
H -2.2499 -0.1576 -0.9268
H -3.1847 -1.6110 0.6605
H 1.0691 3.3887 -1.5936
O -0.5231 -1.5048 -3.2959
C -0.7215 -0.9079 -2.2605
H -2.8315 -0.7425 -2.5181
C -1.4856 -2.7443 1.3467
H 0.2852 -3.1237 0.1707
H -1.7077 0.0842 1.3306
SMILES: CC(=O)[C@H]1C[C@@H](CCO)C[C@@H](O)N1CCCN

25
C8H14O3
C -1.7402 0.1579 -0.7408
H -0.7453 0.8113 1.3918
C -1.0394 -1.1950 -0.6932
H 0.4497 1.1482 -2.1915
H 0.0508 -1.5726 2.6206
H 1.0085 3.0558 0.0697
O -0.7080 1.1141 -0.4868
H 0.2985 -1.1328 -2.4142
H 1.1479 -1.3725 -0.8981
H 1.1608 1.9071 1.3845
H 2.6334 2.6122 0.6825
C -0.8960 -1.7787 0.7162
H -2.1697 0.3415 -1.7303
C 1.7185 1.1161 -0.5107
O 2.7614 0.5646 -0.7837
C 1.6320 2.2552 0.4639
H -2.5076 0.2915 0.0180
C -0.0892 -0.9708 1.7244
H 0.9112 -0.7560 1.3290
C 0.3067 -0.8612 -1.3615
H -1.8898 -1.9495 1.1366
H -1.5940 -1.9148 -1.2959
C 0.4421 0.6657 -1.2067
H -0.4159 -2.7568 0.6229
O -0.7265 0.2194 2.1533
SMILES: CC(=O)[C@H]1C[C@@H](CCO)CO1

30
C10H17NOS
C 0.3484 0.5586 0.0865
H -2.1267 -1.1981 -1.2037
H -0.5627 1.7246 -3.6030
H 1.7808 2.1934 -0.2241
O 0.0068 -1.0919 -2.6552
H -0.1259 1.0561 0.9358
H 0.8810 0.7999 -4.0754
H -0.8945 -2.2103 2.5911
H 1.0364 -1.4007 -0.3830
N -1.5138 -0.1633 2.5886
H -0.8570 -2.5130 0.2291
C 0.5470 -0.9009 0.4538
H 2.3055 1.4832 1.9930
C -1.4585 -1.4943 1.9826
H 2.2469 0.6376 -0.9281
C 0.3175 1.1947 -3.2356
C -0.8656 -1.4797 0.5771
H 3.5349 0.5938 1.0878
S 1.7307 -0.8569 1.8300
H 0.9171 1.9159 -2.6805
C -1.6802 -0.5968 -0.4146
H -1.2311 1.4342 -1.1308
C 2.4654 0.7279 1.2263
C -0.7318 0.4717 -1.0065
H -2.4730 -0.0908 0.1353
C 1.7491 1.1129 -0.0800
H -2.1435 -0.1729 3.3792
H -0.5961 0.0663 2.9518
C -0.1277 0.0709 -2.3349
H -2.4797 -1.8722 1.9073
SMILES: CC(=O)[C@H]1C[C@H](CN)[C@@H]2SCC[C@H]21

30
C10H17NOS
C 0.2806 0.1991 -0.9823
H -0.4211 -2.0061 2.2758
H -0.2919 -1.8514 -2.8119
O -1.9744 2.4357 0.1424
C 0.6040 -1.6301 2.3639
H 0.6990 -1.1731 3.3498
S -0.3603 -2.4066 -0.4651
H 1.7805 -1.3321 -0.4858
C -0.9765 -1.6522 -1.9872
H 1.4573 -3.2361 1.4269
N 1.6233 -2.6756 2.2543
H -1.9472 -2.0833 -2.2210
H -1.1894 0.2262 1.3353
H -1.2253 0.4341 -2.5445
H -1.8745 -0.0071 -0.9646
H 1.0109 0.4554 -1.7506
H 0.0133 2.8221 -2.2600
C -0.1631 0.5982 1.3576
C 0.8324 -0.5559 1.3182
H 1.1171 1.8321 0.1526
H -0.0570 1.2274 2.2404
H 1.5567 -3.3094 3.0393
C -0.8675 2.3841 -0.3485
C -0.4277 3.3542 -1.4164
H -1.2714 3.9516 -1.7476
H 0.3452 4.0080 -1.0099
C 0.1442 1.3384 0.0638
C 0.7924 -1.0204 -0.1544
C -1.0465 -0.1732 -1.6548
H 1.8370 -0.1540 1.4842
SMILES: CC(=O)[C@H]1C[C@@H](CN)[C@H]2SCC[C@H]21

30
C10H17NOS
C -0.5312 -0.7948 -0.0653
C 0.6948 -0.1832 -0.7142
H -0.8012 -1.3323 3.3666
H 0.5281 -1.9404 -3.0347
H 1.4845 -0.9417 -0.6868
H 0.6027 -1.8763 1.3833
C 1.0874 0.9189 0.2941
H -1.4193 -3.2902 2.0948
H 1.3721 2.6738 -1.8294
H 0.0429 0.9836 2.1950
C 0.3099 0.0466 -2.1640
C 0.3298 2.1964 -0.0161
H -1.8847 -0.4111 2.3449
H 2.1554 1.1304 0.2316
C -1.2141 -1.2734 2.3574
H -2.4730 -2.4182 1.2235
O -0.7816 2.4062 0.4215
C 0.6909 0.2905 1.6580
H 1.5683 0.1045 2.2749
H 0.3402 3.9834 -1.1913
N -2.0122 -2.4705 2.1234
H 1.8956 3.5830 -0.4236
H -0.4623 0.8161 -2.2272
C -0.0846 -1.0238 1.3677
C 1.0182 3.1771 -0.9294
C -0.2585 -1.3040 -2.6350
S -0.9788 -2.1584 -1.1649
H -1.0262 -1.1825 -3.3944
H 1.1450 0.3461 -2.7980
H -1.3381 -0.0560 -0.0626
SMILES: CC(=O)[C@H]1C[C@@H](CN)[C@@H]2SCC[C@H]21